Calculated positions (pm), a relaxed molecule. Atoms in the order of the SMILES, hydrogens last

**CC(=O)/C=C/C=N/F**

Bonds of each atom but hydrogen, with their lengths:
C1: C2 150.6, H9 109.0, H10 108.4, H11 108.9
C2: C1 150.6, O3 121.5, C4 148.2
O3: C2 121.5
C4: C2 148.2, C5 134.1, H12 108.3
C5: C4 134.1, C6 144.9, H13 108.2
C6: C5 144.9, N7 127.9, H14 108.5
N7: C6 127.9, F8 140.3
F8: N7 140.3

Double bonds: C2=O3, C4=C5, C6=N7

Angles: C1–C2–O3 122°, C1–C2–C4 119°, O3–C2–C4 119°, C2–C4–C5 124°, C4–C5–C6 122°, C5–C6–N7 118°, C6–N7–F8 108°

14
CC(=O)/C=C/C=N/F
C -144.3 16.8 -177.5
C 2.3 50.5 -169.3
O 63.5 93.8 -264.9
C 73.8 30.5 -41.0
C 16.7 -16.8 70.7
C 91.9 -34.4 193.3
N 29.4 -80.1 295.1
F 119.5 -89.3 402.2
H -160.6 -88.4 -154.2
H -179.3 37.7 -277.9
H -201.1 75.9 -105.8
H 178.7 57.3 -43.1
H -88.0 -43.9 73.9
H 197.4 -9.6 198.7